# Calculated reaction thermochemistry (gas phase, 298.15 K, ±3 kJ/mol)

reaction: reaction enthalpy (kJ/mol)
- C=CCCC(C)Cl + O = CC(O)CCC(C)Cl: -49
- C=CCCC(C)Cl + Br = CC(Cl)CCC(C)Br: -84
- C=CCCC(C)Cl + Cl = CC(Cl)CCCCCl: -60
- C=CCCC(C)Cl + Cl = CC(Cl)CCC(C)Cl: -73
- C=CCCC(C)Cl + [H][H] = CCCCC(C)Cl: -124
- C=CCCC(C)Cl + O = C=CCCC(C)O + Cl: 25
- C=CCCC(C)Cl + O = CC(Cl)CCCCO: -29
- C=CCCC(C)Cl + ClCl = C=CCCC(Cl)CCl + Cl: -115
- C=CCCC(Cl)Cc1ccccc1 = C=CCCC=Cc1ccccc1 + Cl: 61
- C=CCCC(Cl)Cc1ccccc1 + O[N+](=O)[O-] = C=CCCC(Cl)Cc1ccccc1[N+](=O)[O-] + O: -116
- C=CCCC(Cl)Cc1ccccc1 + ClCl = C=CCCC(Cl)Cc1cccc(Cl)c1 + Cl: -120
- C=CCCC(Cl)Cc1ccccc1 + C=CC=C = ClC(CCC1CC=CCC1)Cc1ccccc1: -163
- C=CCCC(Cl)Cc1ccccc1 + Br = CC(Br)CCC(Cl)Cc1ccccc1: -80
- C=CCCC(Cl)Cc1ccccc1 + C = C=CCC + CC(Cl)Cc1ccccc1: 15
- C=CCCC(Cl)Cc1ccccc1 = C=CCC=CCc1ccccc1 + Cl: 71
- C=CCCC(Cl)Cc1ccccc1 + Cl = CC(Cl)CCC(Cl)Cc1ccccc1: -75
- CC#CC(Cl)CCO = C=CC(Cl)C#CC + O: 45
- CC#CC(Cl)CCO + ClCl = CC#CC(Cl)(Cl)CCO + Cl: -104
- CC#CC(Cl)CCO = CC#CC(Cl)CC=O + [H][H]: 79
- CC#CC(Cl)CCO + C = C#CC + CC(Cl)CCO: 9
- CC#CC(Cl)CCO + [H][H] = CC=CC(Cl)CCO: -174
- CC#CC(Cl)CCO + O = CC#CC(O)CCO + Cl: 20
- CC#CC(Cl)CCO = CC#CC=CCO + Cl: 47
- CC#CC(Cl)CCO + ClCl = CC#CC(Cl)CC(O)Cl + Cl: -142
- CC#CC(Cl)CCc1ccccc1 + [H][H] = CC=CC(Cl)CCc1ccccc1: -174
- CC#CC(Cl)CCc1ccccc1 + O = CC#CC(O)CCc1ccccc1 + Cl: 19
- CC#CC(Cl)CCc1ccccc1 + ClCl = CC#CC(Cl)CCc1cccc(Cl)c1 + Cl: -124
- CC#CC(Cl)CCc1ccccc1 = CC#CC=CCc1ccccc1 + Cl: 44
- CC#CC(Cl)CCc1ccccc1 + C = CC#CCCl + CCCc1ccccc1: 29
- CC#CC(Cl)CCc1ccccc1 + ClCl = CC#CC(Cl)CCc1ccc(Cl)cc1 + Cl: -123
- CC#CC(Cl)CCc1ccccc1 + ClCl = CC#CC(Cl)C(Cl)Cc1ccccc1 + Cl: -121
- CC#CC(Cl)CCc1ccccc1 + O[N+](=O)[O-] = CC#CC(Cl)CCc1ccc([N+](=O)[O-])cc1 + O: -129